Tautomers (calculated, isolated molecules, 298.15 K, machine-learned potential, ±0.014 eV):

tautomer A	tautomer B	ΔH (A to B) (eV)	ΔG (A to B) (eV)
C#CCC=C(O)CCO	C#CCCC(O)=CCO	-0.038	-0.040
C#CCCC(=O)CCO	C#CCCC(O)=CCO	0.453	0.468
CC(O)=CB(O)O	C=C(O)CB(O)O	0.317	0.315
CC(=O)CB(O)O	C=C(O)CB(O)O	0.598	0.618
CC(=O)CC(=O)O	C=C(O)CC(=O)O	0.428	0.465
CC(O)=CC(=O)O	C=C(O)CC(=O)O	0.566	0.549
C=C(O)C=C(O)O	C=C(O)CC(=O)O	-0.763	-0.762
CC(=O)C=C(O)O	C=C(O)CC(=O)O	0.131	0.132
COC(O)=CC(C)=O	C=C(O)CC(=O)OC	0.098	0.095
C=C(O)C=C(O)OC	C=C(O)CC(=O)OC	-0.871	-0.880
COC(=O)CC(C)=O	C=C(O)CC(=O)OC	0.400	0.452
COC(=O)C=C(C)O	C=C(O)CC(=O)OC	0.535	0.525
CC(=O)C=C(C)O	C=C(O)CC(C)=O	0.604	0.609
C=C(O)C=C(C)O	C=C(O)CC(C)=O	-0.207	-0.219
acetylacetone (CC(=O)CC(C)=O)	C=C(O)CC(C)=O	0.445	0.471
C=C(O)CC(=C)O	C=C(O)CC(C)=O	-0.540	-0.556
CC(O)=CC1CC1	C=C(O)CC1CC1	0.123	0.124
(2-oxopropyl)cyclopropane (CC(=O)CC1CC1)	C=C(O)CC1CC1	0.483	0.527
(2-oxopropyl)cyclobutane (CC(=O)CC1CCC1)	C=C(O)CC1CCC1	0.502	0.533
CC(O)=CC1CCC1	C=C(O)CC1CCC1	0.035	0.044
(2-oxopropyl)oxirane (CC(=O)CC1CO1)	C=C(O)CC1CO1	0.409	0.458
CC(O)=CC1CO1	C=C(O)CC1CO1	0.165	0.186
CC(=O)C=CO	C=C(O)CC=O	0.663	0.651
C=C(O)C=CO	C=C(O)CC=O	-0.086	-0.110
CC(O)=CC=O	C=C(O)CC=O	0.655	0.623
CC(=O)CC=O	C=C(O)CC=O	0.445	0.485
CC(O)=CCC#N	C=C(O)CCC#N	0.024	0.014
CC(=O)CCC#N	C=C(O)CCC#N	0.516	0.553
CC(=O)CCCO	C=C(O)CCCO	0.529	0.577
CC(O)=CCCO	C=C(O)CCCO	0.135	0.160
CC(=O)CCCl	C=C(O)CCCl	0.504	0.550
CC(O)=CCCl	C=C(O)CCCl	0.089	0.092